Conformers (calculated, gas phase, atoms numbered as in the SMILES, hydrogens last, ±0.4 kJ/mol)

CC(=O)[C@@H]1CCC=C[C@@H]1C(F)(F)F:

conformer: shape, ΔE (kJ/mol)
1: C1-C2-C4-C5 -165°; C8-C9-C10-F11 56°, 0.00
2: C1-C2-C4-C5 24°; C8-C9-C10-F11 -66°, 1.98
3: C1-C2-C4-C5 -129°; C8-C9-C10-F11 178°, 3.62
4: C1-C2-C4-C5 66°; C8-C9-C10-F11 58°, 10.17

CC(=O)[C@@H]1CCC=C[C@H]1C(F)(F)F:

1: C1-C2-C4-C5 -101°; C8-C9-C10-F11 -62°, 0.00
2: C1-C2-C4-C5 -56°; C8-C9-C10-F11 -55°, 3.24
3: C1-C2-C4-C5 81°; C8-C9-C10-F11 -61°, 8.62

COC(=O)CC(C)C:

1: C1-O2-C3-O4 1°; O2-C3-C5-C6 -161°; C3-C5-C6-C7 -169°, 0.00
2: C1-O2-C3-O4 -1°; O2-C3-C5-C6 131°; C3-C5-C6-C7 -64°, 0.66
3: C1-O2-C3-O4 1°; O2-C3-C5-C6 67°; C3-C5-C6-C7 58°, 1.72
4: C1-O2-C3-O4 1°; O2-C3-C5-C6 102°; C3-C5-C6-C7 -57°, 4.61
5: C1-O2-C3-O4 0°; O2-C3-C5-C6 -178°; C3-C5-C6-C7 63°, 5.26

O=C(O)N(CO)OC(F)(F)F:

1: O1-C2-O3-H12 0°; O1-C2-N4-C5 23°; C2-N4-C5-O6 57°; N4-C5-O6-H15 -74°; C2-N4-O7-C8 117°, 0.00
2: O1-C2-O3-H12 1°; O1-C2-N4-C5 35°; C2-N4-C5-O6 69°; N4-C5-O6-H15 72°; C2-N4-O7-C8 115°, 4.23
3: O1-C2-O3-H12 -1°; O1-C2-N4-C5 -24°; C2-N4-C5-O6 74°; N4-C5-O6-H15 -67°; C2-N4-O7-C8 -118°; hydrogen bond O6-H···O1 2.19 Å, 8.22
4: O1-C2-O3-H12 -2°; O1-C2-N4-C5 -154°; C2-N4-C5-O6 -84°; N4-C5-O6-H15 71°; C2-N4-O7-C8 113°, 18.02